## Conformers, computed (isolated molecules, atoms numbered as in the SMILES, hydrogens last, from a machine-learned potential, ±0.1 kcal/mol)

### C=C/C=C(/C(=C)C)C(=O)c1ccncc1

| conformer | shape | ΔE (kcal/mol) |
| --- | --- | --- |
| 1 | C1-C2-C3-C4 178°; C3-C4-C5-C6 -177°; C3-C4-C8-O9 79°; C4-C8-C10-C11 -174° | 0.00 |
| 2 | C1-C2-C3-C4 178°; C3-C4-C5-C6 40°; C3-C4-C8-O9 52°; C4-C8-C10-C11 -162° | 1.83 |
| 3 | C1-C2-C3-C4 179°; C3-C4-C5-C6 40°; C3-C4-C8-O9 103°; C4-C8-C10-C11 178° | 2.36 |
| 4 | C1-C2-C3-C4 -39°; C3-C4-C5-C6 179°; C3-C4-C8-O9 108°; C4-C8-C10-C11 -10° | 2.76 |

### C=C/C=C(\C(=C)C)C(=O)c1ccncc1

| conformer | shape | ΔE (kcal/mol) |
| --- | --- | --- |
| 1 | C1-C2-C3-C4 -176°; C3-C4-C5-C6 56°; C3-C4-C8-O9 -155°; C4-C8-C10-C11 -143° | 0.00 |
| 2 | C1-C2-C3-C4 -180°; C3-C4-C5-C6 -76°; C3-C4-C8-O9 -156°; C4-C8-C10-C11 -143° | 0.49 |
| 3 | C1-C2-C3-C4 -177°; C3-C4-C5-C6 54°; C3-C4-C8-O9 28°; C4-C8-C10-C11 -153° | 0.65 |

### C=C/C=C(/C(=C)C)C(C)=O

| conformer | shape | ΔE (kcal/mol) |
| --- | --- | --- |
| 1 | C1-C2-C3-C4 178°; C3-C4-C5-C6 -175°; C3-C4-C8-C9 -94° | 0.00 |
| 2 | C1-C2-C3-C4 -179°; C3-C4-C5-C6 -54°; C3-C4-C8-C9 136° | 1.50 |
| 3 | C1-C2-C3-C4 37°; C3-C4-C5-C6 178°; C3-C4-C8-C9 77° | 2.39 |
| 4 | C1-C2-C3-C4 -178°; C3-C4-C5-C6 46°; C3-C4-C8-C9 36° | 2.97 |
| 5 | C1-C2-C3-C4 37°; C3-C4-C5-C6 39°; C3-C4-C8-C9 64° | 4.76 |

### C=C/C=C(\C(=O)B(O)O)P(C)C

| conformer | shape | ΔE (kcal/mol) |
| --- | --- | --- |
| 1 | C1-C2-C3-C4 -178°; C3-C4-C5-O6 121°; C4-C5-B7-O8 -2°; C5-B7-O8-H17 -179°; C5-B7-O9-H18 1°; hydrogen bond O9-H···O6 2.23 Å | 0.00 |
| 2 | C1-C2-C3-C4 39°; C3-C4-C5-O6 -132°; C4-C5-B7-O8 12°; C5-B7-O8-H17 177°; C5-B7-O9-H18 -2°; hydrogen bond O9-H···O6 2.24 Å | 0.60 |
| 3 | C1-C2-C3-C4 -179°; C3-C4-C5-O6 -113°; C4-C5-B7-O8 -4°; C5-B7-O8-H17 -2°; C5-B7-O9-H18 -180° | 3.45 |